Reaction energies (calculated, gas phase, 298.15 K, ±1.9 kJ/mol)

{"reaction": "O=CCOO + OO (hydrogen peroxide) ⇌ O=C(O)COO + O (water)", "type": "oxidation of the C(=O)-H group with hydrogen peroxide", "reaction_enthalpy_kj_per_mol": -371, "delta_g_kj_per_mol": -366}
{"reaction": "OCCCOO + [H][H] (hydrogen) ⇌ OCCCO + O (water)", "type": "reduction of the hydroperoxide with hydrogen", "reaction_enthalpy_kj_per_mol": -313, "delta_g_kj_per_mol": -326}
{"reaction": "OCCOO + CSC (dimethyl sulfide) ⇌ OCCO (ethylene glycol) + CS(C)=O (dimethyl sulfoxide)", "type": "oxidation of dimethyl sulfide by the hydroperoxide", "reaction_enthalpy_kj_per_mol": -189, "delta_g_kj_per_mol": -187}
{"reaction": "OOCBr + Cl (hydrogen chloride) ⇌ OOCCl + Br (hydrogen bromide)", "type": "exchange of bromine for chlorine", "reaction_enthalpy_kj_per_mol": 6, "delta_g_kj_per_mol": 6}
{"reaction": "OOCC1CC1 + [H][H] (hydrogen) ⇌ OCC1CC1 (hydroxymethylcyclopropane) + O (water)", "type": "reduction of the hydroperoxide with hydrogen", "reaction_enthalpy_kj_per_mol": -317, "delta_g_kj_per_mol": -326}
{"reaction": "OOCC1CCC1 + C (methane) ⇌ CC1CCC1 (methylcyclobutane) + COO (methyl hydroperoxide)", "type": "exchange of groups with methane", "reaction_enthalpy_kj_per_mol": 21, "delta_g_kj_per_mol": 14}